Calculated conformers (isolated molecules, atoms numbered as in the SMILES, hydrogens last, ±0.1 kcal/mol)

CS[C@H](C=O)/C=C/[S@@](C)=O:

| conformer | shape | relative energy (kcal/mol) |
| --- | --- | --- |
| 1 | C1-S2-C3-C4 -68°; S2-C3-C4-O5 102°; S2-C3-C6-C7 -115°; C6-C7-S8-C9 -116° | 0.00 |
| 2 | C1-S2-C3-C4 69°; S2-C3-C4-O5 -102°; S2-C3-C6-C7 -105°; C6-C7-S8-C9 -119° | 0.16 |
| 3 | C1-S2-C3-C4 64°; S2-C3-C4-O5 -107°; S2-C3-C6-C7 -23°; C6-C7-S8-C9 -116° | 0.38 |
| 4 | C1-S2-C3-C4 69°; S2-C3-C4-O5 -104°; S2-C3-C6-C7 -104°; C6-C7-S8-C9 121° | 1.63 |
| 5 | C1-S2-C3-C4 69°; S2-C3-C4-O5 -98°; S2-C3-C6-C7 119°; C6-C7-S8-C9 126° | 1.76 |

CS[C@H](C=O)/C=C\[S@@](C)=O:

| conformer | shape | relative energy (kcal/mol) |
| --- | --- | --- |
| 1 | C1-S2-C3-C4 -163°; S2-C3-C4-O5 -121°; S2-C3-C6-C7 -107°; C6-C7-S8-C9 -120° | 0.00 |
| 2 | C1-S2-C3-C4 69°; S2-C3-C4-O5 -105°; S2-C3-C6-C7 -87°; C6-C7-S8-C9 -136° | 0.08 |
| 3 | C1-S2-C3-C4 68°; S2-C3-C4-O5 -105°; S2-C3-C6-C7 -94°; C6-C7-S8-C9 -132° | 0.09 |

CS[C@H](C=O)/C=C\[SiH3]:

| conformer | shape | relative energy (kcal/mol) |
| --- | --- | --- |
| 1 | C1-S2-C3-C4 71°; S2-C3-C4-O5 -106°; S2-C3-C6-C7 -64° | 0.00 |
| 2 | C1-S2-C3-C4 -66°; S2-C3-C4-O5 102°; S2-C3-C6-C7 -96° | 0.62 |
| 3 | C1-S2-C3-C4 -163°; S2-C3-C4-O5 -117°; S2-C3-C6-C7 -106° | 1.56 |
| 4 | C1-S2-C3-C4 -85°; S2-C3-C4-O5 -123°; S2-C3-C6-C7 -63° | 2.44 |
| 5 | C1-S2-C3-C4 -176°; S2-C3-C4-O5 119°; S2-C3-C6-C7 -117° | 2.70 |

CS[C@H](C=O)/C=C/c1ccc(C(F)(F)F)cc1:

| conformer | shape | relative energy (kcal/mol) |
| --- | --- | --- |
| 1 | C1-S2-C3-C4 69°; S2-C3-C4-O5 -102°; S2-C3-C6-C7 -99°; C6-C7-C8-C9 11°; C10-C11-C12-F13 -163° | 0.00 |
| 2 | C1-S2-C3-C4 69°; S2-C3-C4-O5 -102°; S2-C3-C6-C7 -102°; C6-C7-C8-C9 -1°; C10-C11-C12-F13 -104° | 0.11 |
| 3 | C1-S2-C3-C4 -67°; S2-C3-C4-O5 101°; S2-C3-C6-C7 -120°; C6-C7-C8-C9 162°; C10-C11-C12-F13 -165° | 0.25 |
| 4 | C1-S2-C3-C4 -71°; S2-C3-C4-O5 106°; S2-C3-C6-C7 7°; C6-C7-C8-C9 161°; C10-C11-C12-F13 -94° | 0.74 |
| 5 | C1-S2-C3-C4 -162°; S2-C3-C4-O5 -116°; S2-C3-C6-C7 -107°; C6-C7-C8-C9 -13°; C10-C11-C12-F13 -146° | 1.14 |

CS[C@H](C=O)/C=C\c1ccc(C(F)(F)F)cc1:

| conformer | shape | relative energy (kcal/mol) |
| --- | --- | --- |
| 1 | C1-S2-C3-C4 72°; S2-C3-C4-O5 -103°; S2-C3-C6-C7 -99°; C6-C7-C8-C9 40°; C10-C11-C12-F13 -68° | 0.00 |
| 2 | C1-S2-C3-C4 72°; S2-C3-C4-O5 -103°; S2-C3-C6-C7 -100°; C6-C7-C8-C9 -142°; C10-C11-C12-F13 -73° | 0.00 |
| 3 | C1-S2-C3-C4 -68°; S2-C3-C4-O5 111°; S2-C3-C6-C7 -139°; C6-C7-C8-C9 -39°; C10-C11-C12-F13 -45° | 0.76 |

CS[C@H](C=O)/C=C/c1ccco1:

| conformer | shape | relative energy (kcal/mol) |
| --- | --- | --- |
| 1 | C1-S2-C3-C4 71°; S2-C3-C4-O5 -99°; S2-C3-C6-C7 110°; C6-C7-C8-C9 -180° | 0.00 |
| 2 | C1-S2-C3-C4 70°; S2-C3-C4-O5 -102°; S2-C3-C6-C7 -102°; C6-C7-C8-C9 178° | 0.11 |
| 3 | C1-S2-C3-C4 -69°; S2-C3-C4-O5 105°; S2-C3-C6-C7 13°; C6-C7-C8-C9 179° | 0.37 |
| 4 | C1-S2-C3-C4 -72°; S2-C3-C4-O5 104°; S2-C3-C6-C7 135°; C6-C7-C8-C9 -180° | 0.70 |
| 5 | C1-S2-C3-C4 70°; S2-C3-C4-O5 -102°; S2-C3-C6-C7 -101°; C6-C7-C8-C9 -2° | 1.27 |